Calculated reaction thermochemistry (isolated molecules, 298.15 K, from a machine-learned potential, ±0.7 kcal/mol):

| reaction | type | reaction enthalpy (kcal/mol) | ΔG (kcal/mol) |
| --- | --- | --- | --- |
| N#CCNC(C(=O)O)c1ccc(C#N)cc1 + methane, C -> CC(NCC#N)c1ccc(C#N)cc1 + formic acid, O=CO | exchange of groups with methane | 4.6 | 2.7 |
| N#CCNC(C(=O)O)c1ccc(C#N)cc1 + water, O -> N#CCNC(C(=O)O)c1ccc(C(N)=O)cc1 | addition of water to the C≡N bond | -19.2 | -7.7 |
| N#CCNC(C(=O)O)c1ccc(C#N)cc1 + chlorine, ClCl -> N#CCNC(C(=O)O)c1ccc(C#N)cc1Cl + hydrogen chloride, Cl | chlorination of the aromatic ring | -28.7 | -27.7 |
| N#CCNC(C(=O)O)c1ccc(C#N)cc1 + water, O -> N#Cc1ccc(C(NCC(N)=O)C(=O)O)cc1 | addition of water to the C≡N bond | -21.0 | -9.4 |
| N#CCNC(C(=O)O)c1ccc(C#N)cc1 + nitric acid, O[N+](=O)[O-] -> N#CCNC(C(=O)O)c1ccc(C#N)cc1[N+](=O)[O-] + water, O | nitration of the aromatic ring with nitric acid | -24.3 | -21.5 |
| N#CCNC(C(=O)O)c1ccc(C#N)cc1 + nitric acid, O[N+](=O)[O-] -> N#CCNC(C(=O)O)c1ccc(C#N)c([N+](=O)[O-])c1 + water, O | nitration of the aromatic ring with nitric acid | -22.5 | -20.7 |
| N#CCNC(C(=O)O)c1ccc(C#N)cc1 + methane, C -> hydrogen cyanide, C#N + CCNC(C(=O)O)c1ccc(C#N)cc1 | exchange of groups with methane | 6.6 | 5.8 |
| N#CCNC(C(=O)O)c1ccc(C#N)cc1 + methanol, CO -> COC(=O)C(NCC#N)c1ccc(C#N)cc1 + water, O | esterification with methanol | -5.7 | -4.2 |
| N#CCNC(CF)C(=O)O + methylamine, CN -> CNC(=O)C(CF)NCC#N + water, O | condensation of the acid with methylamine | -10.3 | -9.3 |
| N#CCNC(CF)C(=O)O -> N#CCNCCF + carbon dioxide, O=C=O | loss of carbon dioxide | -7.9 | -18.6 |
| N#CCNC(CF)C(=O)O + chlorine, ClCl -> N#CCNC(C(=O)O)C(F)Cl + hydrogen chloride, Cl | chlorination of a saturated carbon | -29.0 | -28.0 |
| N#CCNC(CF)C(=O)O + methane, C -> CCF + N#CCNCC(=O)O | exchange of groups with methane | 1.9 | -0.6 |
| N#CCNC(CF)C(=O)O + chlorine, ClCl -> N#CCNC(Cl)(CF)C(=O)O + hydrogen chloride, Cl | chlorination of a saturated carbon | -28.7 | -27.9 |
| N#CCNC(CF)C(=O)O + water, O -> NC(=O)CNC(CF)C(=O)O | addition of water to the C≡N bond | -20.6 | -9.4 |
| N#CCNC(CF)C(=O)O + methanol, CO -> COC(=O)C(CF)NCC#N + water, O | esterification with methanol | -7.0 | -5.7 |
| N#CCNC(CF)C(=O)O + methane, C -> CC(CF)NCC#N + formic acid, O=CO | exchange of groups with methane | 5.5 | 3.7 |
| N#CCNC(CN)C(=O)O + methane, C -> acetonitrile, CC#N + CNC(CN)C(=O)O | exchange of groups with methane | 0.8 | -0.8 |
| N#CCNC(CN)C(=O)O + methane, C -> CC(CN)NCC#N + formic acid, O=CO | exchange of groups with methane | 8.7 | 6.6 |
| N#CCNC(CN)C(=O)O -> N#CCNCCN + carbon dioxide, O=C=O | loss of carbon dioxide | -5.6 | -16.7 |
| N#CCNC(CN)C(=O)O + water, O -> NCC(NCC(N)=O)C(=O)O | addition of water to the C≡N bond | -21.4 | -9.4 |
| N#CCNC(CN)C(=O)O + methanol, CO -> COC(=O)C(CN)NCC#N + water, O | esterification with methanol | -4.2 | -3.4 |
| N#CCNC(CN)C(=O)O + chlorine, ClCl -> N#CCNC(C(=O)O)C(N)Cl + hydrogen chloride, Cl | chlorination of a saturated carbon | -31.9 | -31.1 |
| N#CCNC(CN)C(=O)O + chlorine, ClCl -> N#CC(Cl)NC(CN)C(=O)O + hydrogen chloride, Cl | chlorination of a saturated carbon | -30.8 | -29.3 |
| N#CCNC(CN)C(=O)O + methylamine, CN -> CNC(=O)C(CN)NCC#N + water, O | condensation of the acid with methylamine | -9.7 | -8.9 |
| N#CNC(C(=O)O)c1ccc(F)cc1 + methane, C -> Cc1ccc(F)cc1 + N#CNCC(=O)O | exchange of groups with methane | 3.6 | 0.3 |
| N#CNC(C(=O)O)c1ccc(F)cc1 + chlorine, ClCl -> N#CNC(C(=O)O)c1ccc(F)c(Cl)c1 + hydrogen chloride, Cl | chlorination of the aromatic ring | -26.1 | -25.4 |
| N#CNC(C(=O)O)c1ccc(F)cc1 -> N#CNCc1ccc(F)cc1 + carbon dioxide, O=C=O | loss of carbon dioxide | -7.4 | -18.3 |
| N#CNC(C(=O)O)c1ccc(F)cc1 + nitric acid, O[N+](=O)[O-] -> N#CNC(C(=O)O)c1ccc(F)cc1[N+](=O)[O-] + water, O | nitration of the aromatic ring with nitric acid | -25.5 | -23.1 |
| N#CNC(C(=O)O)c1ccc(F)cc1 + chlorine, ClCl -> N#CNC(Cl)(C(=O)O)c1ccc(F)cc1 + hydrogen chloride, Cl | chlorination of a saturated carbon | -26.7 | -25.6 |
| N#CNC(C(=O)O)c1ccc(F)cc1 + methanol, CO -> COC(=O)C(NC#N)c1ccc(F)cc1 + water, O | esterification with methanol | -5.7 | -4.5 |
| N#CNC(C(=O)O)c1ccc(F)cc1 + methane, C -> acetic acid, CC(=O)O + N#CNCc1ccc(F)cc1 | exchange of groups with methane | 1.7 | -1.2 |
| N#CNC(C(=O)O)c1ccc(F)cc1 + chlorine, ClCl -> N#CNC(C(=O)O)c1ccc(F)cc1Cl + hydrogen chloride, Cl | chlorination of the aromatic ring | -27.8 | -26.9 |